Calculated bonds broken and formed (gas phase, 298.15 K, bond dissociation enthalpies in kcal/mol, ±0.5 kcal/mol):

C#Cc1cc(Cl)no1 + O -> C#Cc1onc(Cl)c1O + [H][H]
Broken: C-H in C#Cc1cc(Cl)no1 123.2, O-H in O 118.6
Formed: C-O in C#Cc1onc(Cl)c1O 116.3, H-H in [H][H] 104.1
ΔH = 241.8 - 220.4 = 21.4 kcal/mol

C#Cc1cc(F)on1 + N -> NF + C#Cc1ccon1
Broken: F-C in C#Cc1cc(F)on1 129.0, N-H in N 107.2
Formed: F-N in NF 69.7, C-H in C#Cc1ccon1 118.9
ΔH = 236.2 - 188.6 = 47.6 kcal/mol

C#Cc1cc(N(C)C)no1 + Cl -> C#Cc1cc(Cl)no1 + CNC
Broken: C-N in C#Cc1cc(N(C)C)no1 102.9, Cl-H in Cl 103.0
Formed: C-Cl in C#Cc1cc(Cl)no1 97.8, N-H in CNC 93.8
ΔH = 205.9 - 191.6 = 14.3 kcal/mol

C#Cc1cc(N(C)C)on1 + N -> C#CN + CN(C)c1ccno1
Broken: C-C in C#Cc1cc(N(C)C)on1 140.8, N-H in N 107.2
Formed: C-N in C#CN 120.8, C-H in CN(C)c1ccno1 115.7
ΔH = 248.0 - 236.5 = 11.5 kcal/mol